**Bonds broken and formed (computed, gas phase, 298.15 K, bond dissociation enthalpies in kJ/mol, machine-learned potential, ±3 kJ/mol)**

CC(=O)N(CO)c1cc(Sc2ncn[nH]2)ns1 + hydrogen bromide, Br -> CC(=O)Br + OCNc1cc(Sc2ncn[nH]2)ns1
Broken: C-N in CC(=O)N(CO)c1cc(Sc2ncn[nH]2)ns1 338.5, Br-H in hydrogen bromide, Br 364.7
Formed: C-Br in CC(=O)Br 290.0, N-H in OCNc1cc(Sc2ncn[nH]2)ns1 367.2
ΔH = 703.2 - 657.2 = 46.0 kJ/mol